Reaction enthalpies from bond strengths, computed (isolated molecules, 298.15 K, bond dissociation enthalpies in kJ/mol, from a machine-learned potential, ±1.8 kJ/mol)

Clc1nnon1 + methane (C) -> Cc1nnon1 + hydrogen chloride (Cl)
Broken: C-Cl in Clc1nnon1 421.8, C-H in methane (C) 438.0
Formed: C-C in Cc1nnon1 493.4, Cl-H in hydrogen chloride (Cl) 431.1
ΔH = 859.8 - 924.5 = -64.7 kJ/mol